Isomers of C2H3ClO2, calculated (gas phase, 298.15 K, ±0.15 kcal/mol)

| isomer | enthalpy above the lowest of these (kcal/mol) |
| --- | --- |
| O[C@H]1O[C@@H]1Cl | 1.7 |
| O[C@H]1O[C@H]1Cl | 0.0 |